Computed positions (pm), molecules relaxed and distorted. Atoms in the order of the SMILES, hydrogens last

## C=C[C@@H](O/C=C\CC#N)C1CC1

679 zJ higher:
| atom | x (pm) | y (pm) | z (pm) |
| --- | --- | --- | --- |
| C1 | -284.3 | -40.0 | 165.0 |
| C2 | -205.6 | -54.1 | 48.2 |
| C3 | -88.2 | 12.3 | 8.3 |
| O4 | 20.1 | -59.5 | -4.7 |
| C5 | 94.4 | -108.5 | 121.7 |
| C6 | 202.4 | -151.1 | 119.3 |
| C7 | 277.5 | -164.1 | 0.8 |
| C8 | 425.2 | -107.3 | 35.2 |
| N9 | 533.6 | -58.2 | 47.0 |
| C10 | -109.1 | 78.5 | -128.0 |
| C11 | -178.2 | 208.4 | -147.3 |
| C12 | -38.7 | 200.5 | -181.4 |
| H13 | -370.4 | -96.2 | 197.5 |
| H14 | -249.9 | 40.2 | 223.9 |
| H15 | -223.4 | -140.1 | -16.8 |
| H16 | -78.0 | 101.5 | 65.5 |
| H17 | 18.8 | -91.9 | 208.3 |
| H18 | 244.6 | -181.3 | 211.8 |
| H19 | 298.5 | -264.8 | -17.6 |
| H20 | 245.1 | -115.4 | -71.7 |
| H21 | -133.3 | 4.3 | -211.4 |
| H22 | -208.2 | 259.4 | -54.4 |
| H23 | -265.0 | 220.3 | -217.7 |
| H24 | -0.5 | 219.9 | -281.8 |
| H25 | 28.2 | 255.2 | -103.8 |

Relaxed:
| atom | x (pm) | y (pm) | z (pm) |
| --- | --- | --- | --- |
| C1 | -274.4 | -32.1 | 158.9 |
| C2 | -203.2 | -59.5 | 49.8 |
| C3 | -88.1 | 24.0 | 3.2 |
| O4 | 31.5 | -55.5 | -6.9 |
| C5 | 80.9 | -99.8 | 111.5 |
| C6 | 202.4 | -153.5 | 121.0 |
| C7 | 294.4 | -167.7 | 3.0 |
| C8 | 425.4 | -107.5 | 28.8 |
| N9 | 528.7 | -60.4 | 50.8 |
| C10 | -111.8 | 82.5 | -132.5 |
| C11 | -183.6 | 213.9 | -141.2 |
| C12 | -36.6 | 206.0 | -172.0 |
| H13 | -358.5 | -93.0 | 188.5 |
| H14 | -250.4 | 53.2 | 221.1 |
| H15 | -227.3 | -145.5 | -11.8 |
| H16 | -70.4 | 105.2 | 74.7 |
| H17 | 15.5 | -91.0 | 197.4 |
| H18 | 235.7 | -188.4 | 217.6 |
| H19 | 310.4 | -272.7 | -21.8 |
| H20 | 250.4 | -119.6 | -84.1 |
| H21 | -131.9 | 9.8 | -209.9 |
| H22 | -213.2 | 260.6 | -48.4 |
| H23 | -252.3 | 228.5 | -223.2 |
| H24 | -5.7 | 215.4 | -274.9 |
| H25 | 32.3 | 247.1 | -99.7 |

## Cc1ccc([C@@H]2CCC=C[C@H]2C)cc1

495 zJ higher:
| atom | x (pm) | y (pm) | z (pm) |
| --- | --- | --- | --- |
| C1 | -165.3 | -450.1 | -116.5 |
| C2 | -108.4 | -293.4 | -92.0 |
| C3 | -57.7 | -272.5 | 43.2 |
| C4 | -3.2 | -147.6 | 65.9 |
| C5 | -2.9 | -40.3 | -34.7 |
| C6 | 51.6 | 93.6 | -10.4 |
| C7 | 205.3 | 89.0 | 15.9 |
| C8 | 267.4 | 227.1 | 27.6 |
| C9 | 183.3 | 314.7 | 108.2 |
| C10 | 51.0 | 280.5 | 142.5 |
| C11 | -16.3 | 156.5 | 107.5 |
| C12 | -170.7 | 192.6 | 71.9 |
| C13 | -70.3 | -68.0 | -164.5 |
| C14 | -119.7 | -196.0 | -183.9 |
| H15 | -84.8 | -498.2 | -166.5 |
| H16 | -248.6 | -438.3 | -194.3 |
| H17 | -204.8 | -483.2 | -32.9 |
| H18 | -45.6 | -341.8 | 111.4 |
| H19 | 46.9 | -120.8 | 163.5 |
| H20 | 36.5 | 147.3 | -98.9 |
| H21 | 216.7 | 37.4 | 119.7 |
| H22 | 248.7 | 27.3 | -55.6 |
| H23 | 265.9 | 265.3 | -71.0 |
| H24 | 361.6 | 231.7 | 62.1 |
| H25 | 218.3 | 416.1 | 140.7 |
| H26 | 0.9 | 353.6 | 212.9 |
| H27 | -28.7 | 90.4 | 193.2 |
| H28 | -168.6 | 264.1 | -17.0 |
| H29 | -228.1 | 109.2 | 45.9 |
| H30 | -210.3 | 249.2 | 150.6 |
| H31 | -73.1 | 0.4 | -231.0 |
| H32 | -161.5 | -218.0 | -273.1 |

Relaxed:
| atom | x (pm) | y (pm) | z (pm) |
| --- | --- | --- | --- |
| C1 | -166.8 | -437.3 | -118.1 |
| C2 | -112.7 | -300.1 | -89.4 |
| C3 | -53.8 | -270.4 | 33.6 |
| C4 | -0.8 | -144.6 | 59.3 |
| C5 | -5.3 | -43.6 | -37.0 |
| C6 | 52.2 | 93.0 | -9.5 |
| C7 | 202.5 | 87.0 | 19.0 |
| C8 | 262.0 | 227.0 | 25.0 |
| C9 | 177.9 | 318.6 | 109.0 |
| C10 | 53.4 | 288.9 | 146.5 |
| C11 | -20.4 | 164.4 | 105.4 |
| C12 | -164.4 | 198.1 | 67.7 |
| C13 | -64.5 | -73.3 | -159.5 |
| C14 | -117.4 | -199.3 | -185.4 |
| H15 | -89.4 | -501.6 | -160.1 |
| H16 | -248.6 | -432.9 | -189.9 |
| H17 | -203.6 | -484.9 | -27.4 |
| H18 | -49.2 | -346.9 | 110.1 |
| H19 | 44.1 | -125.0 | 155.8 |
| H20 | 38.0 | 153.9 | -99.6 |
| H21 | 218.2 | 36.8 | 114.8 |
| H22 | 252.5 | 27.1 | -57.2 |
| H23 | 270.9 | 268.2 | -76.0 |
| H24 | 363.5 | 223.4 | 65.0 |
| H25 | 221.6 | 412.7 | 140.1 |
| H26 | -1.2 | 358.8 | 209.1 |
| H27 | -23.4 | 96.1 | 191.0 |
| H28 | -166.2 | 267.7 | -16.2 |
| H29 | -219.4 | 108.5 | 39.1 |
| H30 | -216.5 | 245.0 | 151.3 |
| H31 | -69.9 | 3.6 | -235.7 |
| H32 | -163.4 | -219.4 | -281.3 |

## CC(=O)CN[C@@H](OC(F)(F)F)C(=O)O

Relaxed:
| atom | x (pm) | y (pm) | z (pm) |
| --- | --- | --- | --- |
| C1 | 192.9 | 307.4 | 48.2 |
| C2 | 65.3 | 232.0 | 24.0 |
| O3 | -44.1 | 282.6 | 35.0 |
| C4 | 79.9 | 86.3 | -14.4 |
| N5 | -45.6 | 35.3 | -64.4 |
| C6 | -62.4 | -103.7 | -58.3 |
| O7 | -66.7 | -151.5 | 81.0 |
| C8 | 7.0 | -260.0 | 107.3 |
| F9 | 138.1 | -238.2 | 86.8 |
| F10 | -26.1 | -364.7 | 31.5 |
| F11 | -9.5 | -292.7 | 234.1 |
| C12 | -193.6 | -143.8 | -123.3 |
| O13 | -203.1 | -224.0 | -211.8 |
| O14 | -296.9 | -77.5 | -69.4 |
| H15 | 172.0 | 398.8 | 103.0 |
| H16 | 264.8 | 246.2 | 102.3 |
| H17 | 237.4 | 332.9 | -48.1 |
| H18 | 114.2 | 34.0 | 75.8 |
| H19 | 158.7 | 76.2 | -89.2 |
| H20 | -123.6 | 86.9 | -25.3 |
| H21 | 18.4 | -155.3 | -109.5 |
| H22 | -376.5 | -107.2 | -115.2 |

1446 zJ higher:
| atom | x (pm) | y (pm) | z (pm) |
| --- | --- | --- | --- |
| C1 | 199.0 | 304.3 | 51.8 |
| C2 | 70.4 | 231.1 | 8.1 |
| O3 | -38.6 | 277.4 | 41.4 |
| C4 | 72.4 | 93.7 | -16.7 |
| N5 | -30.2 | 38.8 | -67.1 |
| C6 | -57.8 | -88.8 | -51.2 |
| O7 | -67.3 | -151.3 | 62.4 |
| C8 | -0.7 | -270.9 | 127.3 |
| F9 | 129.6 | -231.4 | 76.8 |
| F10 | -36.0 | -353.7 | 22.5 |
| F11 | -12.9 | -280.4 | 234.5 |
| C12 | -175.3 | -146.0 | -124.4 |
| O13 | -206.8 | -231.6 | -205.7 |
| O14 | -283.6 | -92.9 | -64.4 |
| H15 | 158.2 | 406.5 | 96.0 |
| H16 | 275.6 | 261.0 | 96.2 |
| H17 | 240.4 | 332.3 | -51.7 |
| H18 | 120.6 | 23.2 | 72.9 |
| H19 | 163.1 | 63.8 | -107.3 |
| H20 | -131.1 | 91.1 | -26.6 |
| H21 | 23.3 | -138.9 | -110.3 |
| H22 | -365.1 | -126.4 | -117.4 |

## CC/C=C/COOC

120 zJ higher:
| atom | x (pm) | y (pm) | z (pm) |
| --- | --- | --- | --- |
| C1 | 33.8 | -40.7 | -263.6 |
| C2 | 78.5 | 91.5 | -184.7 |
| C3 | 93.5 | 76.8 | -37.6 |
| C4 | 78.6 | -28.2 | 37.0 |
| C5 | 98.9 | -36.1 | 176.8 |
| O6 | -20.0 | -73.8 | 251.7 |
| O7 | -114.0 | 36.1 | 242.9 |
| C8 | -221.2 | -20.8 | 170.3 |
| H9 | 24.7 | -19.9 | -369.2 |
| H10 | 115.3 | -115.2 | -245.7 |
| H11 | -53.8 | -80.7 | -218.0 |
| H12 | -1.6 | 161.6 | -209.4 |
| H13 | 166.1 | 138.2 | -234.6 |
| H14 | 117.3 | 174.0 | 7.7 |
| H15 | 56.5 | -124.9 | -8.9 |
| H16 | 174.8 | -114.9 | 213.0 |
| H17 | 132.1 | 69.9 | 218.5 |
| H18 | -272.5 | -98.0 | 231.0 |
| H19 | -288.2 | 70.2 | 169.4 |
| H20 | -201.4 | -51.6 | 69.1 |

Relaxed:
| atom | x (pm) | y (pm) | z (pm) |
| --- | --- | --- | --- |
| C1 | 40.3 | -39.5 | -259.3 |
| C2 | 76.0 | 90.0 | -188.2 |
| C3 | 92.7 | 78.5 | -39.7 |
| C4 | 80.2 | -32.9 | 32.4 |
| C5 | 98.1 | -36.0 | 180.6 |
| O6 | -20.0 | -74.5 | 250.2 |
| O7 | -112.1 | 37.0 | 236.6 |
| C8 | -225.3 | -15.0 | 170.3 |
| H9 | 29.2 | -22.6 | -366.2 |
| H10 | 117.7 | -114.9 | -245.0 |
| H11 | -53.5 | -80.5 | -221.9 |
| H12 | -0.8 | 165.3 | -208.0 |
| H13 | 168.2 | 131.0 | -230.3 |
| H14 | 117.2 | 170.5 | 12.6 |
| H15 | 54.7 | -127.0 | -14.9 |
| H16 | 169.6 | -112.7 | 210.5 |
| H17 | 132.3 | 60.7 | 218.1 |
| H18 | -268.6 | -97.6 | 226.5 |
| H19 | -295.7 | 67.9 | 166.2 |
| H20 | -200.1 | -47.6 | 69.3 |

## CC(C)(C)N[C@@H](C(=O)O)C(C)(C)C

Relaxed:
| atom | x (pm) | y (pm) | z (pm) |
| --- | --- | --- | --- |
| C1 | 66.6 | -82.9 | 230.2 |
| C2 | -71.8 | -61.2 | 168.8 |
| C3 | -159.6 | 14.4 | 267.6 |
| C4 | -135.8 | -195.5 | 135.7 |
| N5 | -65.6 | 22.6 | 46.9 |
| C6 | 6.0 | -32.1 | -68.4 |
| C7 | -96.4 | -95.6 | -163.3 |
| O8 | -68.7 | -179.1 | -245.2 |
| O9 | -220.5 | -47.9 | -148.1 |
| C10 | 89.9 | 76.2 | -141.6 |
| C11 | 1.7 | 191.1 | -190.5 |
| C12 | 161.9 | 13.9 | -261.1 |
| C13 | 196.5 | 129.9 | -45.7 |
| H14 | 58.5 | -142.7 | 321.0 |
| H15 | 112.4 | 12.6 | 256.4 |
| H16 | 133.4 | -135.3 | 161.9 |
| H17 | -167.0 | -40.1 | 361.6 |
| H18 | -117.8 | 112.9 | 289.1 |
| H19 | -259.8 | 27.9 | 227.0 |
| H20 | -75.6 | -252.9 | 65.2 |
| H21 | -145.4 | -254.5 | 226.7 |
| H22 | -235.0 | -182.0 | 92.8 |
| H23 | -26.4 | 112.2 | 72.6 |
| H24 | 75.0 | -112.1 | -40.4 |
| H25 | -213.7 | 8.9 | -68.4 |
| H26 | -51.2 | 240.2 | -108.6 |
| H27 | 63.6 | 266.1 | -239.7 |
| H28 | -72.5 | 156.2 | -262.4 |
| H29 | 92.3 | -22.6 | -336.1 |
| H30 | 226.5 | 88.8 | -307.1 |
| H31 | 224.0 | -70.1 | -229.9 |
| H32 | 261.2 | 199.6 | -99.1 |
| H33 | 154.5 | 183.8 | 39.3 |
| H34 | 258.6 | 48.9 | -7.2 |

453 zJ higher:
| atom | x (pm) | y (pm) | z (pm) |
| --- | --- | --- | --- |
| C1 | 66.2 | -82.7 | 227.6 |
| C2 | -75.3 | -66.6 | 170.1 |
| C3 | -159.5 | 17.7 | 273.5 |
| C4 | -132.2 | -197.8 | 140.3 |
| N5 | -68.8 | 25.3 | 41.5 |
| C6 | -2.4 | -35.5 | -69.2 |
| C7 | -99.1 | -101.5 | -167.2 |
| O8 | -61.1 | -184.5 | -246.8 |
| O9 | -217.4 | -53.7 | -138.5 |
| C10 | 85.5 | 82.0 | -142.7 |
| C11 | 0.0 | 185.7 | -197.2 |
| C12 | 167.6 | 10.2 | -257.0 |
| C13 | 202.8 | 136.0 | -48.6 |
| H14 | 62.4 | -143.2 | 325.0 |
| H15 | 115.4 | 18.0 | 253.1 |
| H16 | 136.2 | -136.6 | 157.6 |
| H17 | -168.9 | -42.0 | 365.2 |
| H18 | -116.5 | 113.5 | 293.3 |
| H19 | -262.7 | 23.8 | 238.2 |
| H20 | -73.2 | -248.7 | 65.0 |
| H21 | -138.2 | -253.7 | 219.3 |
| H22 | -236.5 | -183.0 | 92.2 |
| H23 | -28.0 | 119.0 | 69.7 |
| H24 | 72.5 | -111.3 | -43.7 |
| H25 | -205.7 | 12.9 | -66.7 |
| H26 | -53.8 | 234.7 | -107.0 |
| H27 | 61.5 | 270.1 | -251.5 |
| H28 | -77.9 | 158.5 | -259.4 |
| H29 | 90.7 | -23.8 | -332.0 |
| H30 | 228.8 | 86.8 | -300.8 |
| H31 | 223.9 | -71.5 | -230.1 |
| H32 | 258.8 | 194.1 | -92.5 |
| H33 | 145.1 | 183.0 | 38.7 |
| H34 | 256.6 | 40.8 | -7.9 |

## C#CC=C=CSC

Relaxed:
| atom | x (pm) | y (pm) | z (pm) |
| --- | --- | --- | --- |
| C1 | -164.9 | 166.5 | 224.9 |
| C2 | -115.1 | 65.6 | 181.3 |
| C3 | -54.2 | -54.1 | 132.8 |
| C4 | -57.7 | -90.3 | 6.3 |
| C5 | -58.1 | -124.8 | -119.6 |
| S6 | 61.4 | -77.6 | -239.1 |
| C7 | 168.1 | 25.3 | -137.8 |
| H8 | -209.5 | 255.3 | 262.4 |
| H9 | -3.4 | -116.7 | 205.3 |
| H10 | -137.1 | -187.2 | -159.7 |
| H11 | 212.4 | -33.2 | -57.7 |
| H12 | 112.0 | 108.5 | -96.0 |
| H13 | 246.2 | 62.7 | -203.4 |

563 zJ higher:
| atom | x (pm) | y (pm) | z (pm) |
| --- | --- | --- | --- |
| C1 | -165.0 | 165.2 | 223.4 |
| C2 | -128.1 | 73.2 | 178.1 |
| C3 | -46.9 | -63.2 | 128.1 |
| C4 | -68.9 | -87.2 | 8.5 |
| C5 | -50.9 | -118.5 | -122.8 |
| S6 | 71.6 | -78.9 | -245.3 |
| C7 | 162.2 | 32.0 | -126.2 |
| H8 | -212.7 | 248.8 | 258.7 |
| H9 | 9.3 | -115.4 | 220.1 |
| H10 | -140.0 | -192.8 | -173.8 |
| H11 | 217.1 | -39.8 | -59.0 |
| H12 | 115.4 | 111.5 | -85.1 |
| H13 | 247.2 | 69.6 | -209.5 |